**Computed geometry of C[Si](C)(C)/C=C/C=C/C=C/c1cccs1, C13H18SSi (isolated molecules, Å, at the energy minimum)**

33
C[Si](C)(C)/C=C/C=C/C=C/c1cccs1 C13H18SSi
H -3.040 -4.856 2.444
H -2.742 -5.557 -0.528
S 4.203 3.785 -0.478
Si -2.114 -3.451 0.621
C -1.905 -4.860 -0.589
C 1.455 3.330 -0.660
H 0.481 3.758 -0.871
H 2.506 1.585 -0.117
C 0.391 1.157 -0.239
H -4.542 -3.132 0.327
H -1.296 -4.666 2.620
H -0.991 -5.420 -0.383
C 2.565 4.249 -0.768
H -3.651 -2.114 -0.801
C -0.638 -2.326 0.504
H 0.352 -2.732 0.711
C 4.780 5.364 -0.807
C -2.217 -4.145 2.354
C 1.537 2.025 -0.329
H -2.375 -3.352 3.086
C -0.691 -1.019 0.176
H -1.846 -4.492 -1.614
H 1.433 -0.592 0.295
H -0.581 1.595 -0.446
C 0.463 -0.151 0.086
C -3.665 -2.492 0.222
H 1.563 6.074 -1.327
H 5.834 5.576 -0.746
H -3.794 -1.642 0.894
C 3.764 6.219 -1.126
H -1.650 -0.555 -0.041
H 3.915 7.259 -1.367
C 2.497 5.580 -1.104

Rotational constants (GHz): 1.853, 0.104, 0.102